**Geometry and vibrations of COc1ccc([C@@H]2C(=O)N[C@H]2Br)cc1, C10H10BrNO2, computed (isolated molecules, Å, at the energy minimum)**

Harmonic vibrations (cm^-1): 10, 40, 60, 93, 105, 156, 197, 226, 267, 290, 314, 374, 405, 422, 458, 522, 532, 536, 639, 661, 666, 731, 790, 809, 826, 846, 891, 939, 959, 977, 1006, 1031, 1043, 1082, 1130, 1148, 1176, 1183, 1203, 1210, 1215, 1242, 1290, 1302, 1328, 1341, 1358, 1379, 1457, 1480, 1507, 1518, 1558, 1628, 1665, 1868, 3024, 3093, 3106, 3144, 3161, 3177, 3180, 3208, 3223, 3623
Zero-point energy: 484.6 kJ/mol
Entropy at 298.15 K (vibrations below 60 cm^-1 counted as 60): 485.5 J/(mol K)
Rotational constants (GHz): 1.082, 0.225, 0.197

24
COc1ccc([C@@H]2C(=O)N[C@H]2Br)cc1 C10H10BrNO2
C -1.1774 -1.4132 3.8204
O -1.3993 -0.1662 3.1897
C -0.9716 -0.0418 1.9071
C -0.3203 -1.0433 1.1938
C 0.0727 -0.8054 -0.1227
C -0.1740 0.4147 -0.7392
C 0.2927 0.6997 -2.1315
C 0.7099 -0.5007 -3.0079
O 0.1785 -1.4815 -3.4430
N 2.0043 -0.0336 -3.0797
C 1.7738 1.1437 -2.2980
Br 2.0252 2.8244 -3.2656
C -0.8365 1.4076 -0.0095
C -1.2297 1.1882 1.2976
H -1.5971 -1.3233 4.8163
H -1.6800 -2.2198 3.2844
H -0.1112 -1.6343 3.8929
H -0.1189 -2.0054 1.6380
H 0.5617 -1.5995 -0.6719
H -0.3841 1.3695 -2.6586
H 2.8056 -0.3352 -3.6089
H 2.3635 1.2428 -1.3940
H -1.0453 2.3623 -0.4748
H -1.7427 1.9508 1.8654